## Calculated isomers of C14H21F3N2O4 (isolated molecules, 298.15 K, machine-learned potential, ±1.4 kJ/mol)

isomer: ΔH relative to the lowest isomer listed (kJ/mol)
- COC(=O)[C@@H]1[C@@H](C(N)=O)[C@@]2(OC)CCCC[C@H]2N[C@@H]1C(F)(F)F: 0.0
- COC(=O)[C@@H]1[C@@H](C(F)(F)F)N[C@@H]2CCCC[C@@]2(OC)[C@H]1C(N)=O: 9.7
- COC(=O)[C@@H]1[C@@H](C(F)(F)F)N[C@H]2CCCC[C@]2(OC)[C@H]1C(N)=O: 10.4
- COC(=O)[C@@H]1[C@H](C(F)(F)F)N[C@@H]2CCCC[C@@]2(OC)[C@@H]1C(N)=O: 23.3